Bond dissociation enthalpies (computed, gas phase, 298.15 K, from a machine-learned potential, ±0.02 eV):

O=C(O)C1NC1CF

bond: radicals formed; bond dissociation enthalpy (eV)
C-C: O=C(O)C1[CH]N1 + [CH2]F; 4.243
C-H: O=C(O)C1NC1[CH]F + [H]; 4.274
N-H: O=C(O)C1[N]C1CF + [H]; 4.296
C-C: O=[C]O + FCC1[CH]N1; 4.320
C-H: O=C(O)[C]1NC1CF + [H]; 4.537
C-H: O=C(O)C1N[C]1CF + [H]; 4.570
C-F: [CH2]C1NC1C(=O)O + [F]; 4.745
C-O: O=[C]C1NC1CF + [OH]; 4.808
O-H: [O]C(=O)C1NC1CF + [H]; 4.834

CC(CCF)OC(=O)Cc1ccco1

C-C: CC(CCF)O[C]=O + [CH2]c1ccco1; 3.309
C-H: CC(CCF)OC(=O)[CH]c1ccco1 + [H]; 3.437
C-C: C[CH]OC(=O)Cc1ccco1 + [CH2]CF; 3.927
C-C: [CH3] + O=C(Cc1ccco1)O[CH]CCF; 3.945
C-O: C[CH]CCF + [O]C(=O)Cc1ccco1; 3.954
C-C: [CH2]C(C)OC(=O)Cc1ccco1 + [CH2]F; 4.048
C-H: CC(C[CH]F)OC(=O)Cc1ccco1 + [H]; 4.338
C-H: C[C](CCF)OC(=O)Cc1ccco1 + [H]; 4.358
C-O: CC([O])CCF + O=[C]Cc1ccco1; 4.384
C-H: CC([CH]CF)OC(=O)Cc1ccco1 + [H]; 4.388
C-H: [CH2]C(CCF)OC(=O)Cc1ccco1 + [H]; 4.466
C-C: [CH2]C(=O)OC(C)CCF + [c]1ccco1; 4.644
C-F: [CH2]CC(C)OC(=O)Cc1ccco1 + [F]; 4.916
C-H: CC(CCF)OC(=O)Cc1c[c]co1 + [H]; 5.175
C-H: CC(CCF)OC(=O)Cc1cc[c]o1 + [H]; 5.200
C-H: CC(CCF)OC(=O)Cc1[c]cco1 + [H]; 5.208

CS(=O)(=O)CC=CC(=O)CC(F)(F)F

C-S: C[S](=O)=O + [CH2]C=CC(=O)CC(F)(F)F; 2.322
C-S: [CH3] + O=C(C=CC[S](=O)=O)CC(F)(F)F; 3.175
C-C: CS(=O)(=O)CC=C[C]=O + [CH2]C(F)(F)F; 3.625
C-H: CS(=O)(=O)[CH]C=CC(=O)CC(F)(F)F + [H]; 3.734
C-C: [CH2]C(=O)C=CCS(C)(=O)=O + F[C](F)F; 3.939
C-C: [CH]=CCS(C)(=O)=O + O=[C]CC(F)(F)F; 4.180
C-H: CS(=O)(=O)CC=CC(=O)[CH]C(F)(F)F + [H]; 4.255
C-C: [CH2]S(C)(=O)=O + [CH]=CC(=O)CC(F)(F)F; 4.517
C-H: [CH2]S(=O)(=O)CC=CC(=O)CC(F)(F)F + [H]; 4.536
C-H: CS(=O)(=O)C[C]=CC(=O)CC(F)(F)F + [H]; 4.741
C-H: CS(=O)(=O)CC=[C]C(=O)CC(F)(F)F + [H]; 4.748
C-F: CS(=O)(=O)CC=CC(=O)C[C](F)F + [F]; 5.471

O=[N+]([O-])C=Cc1ccncc1

C-N: O=[N+][O-] + [CH]=Cc1ccncc1; 3.058
C-H: O=[N+]([O-])C=[C]c1ccncc1 + [H]; 4.613
C-H: O=[N+]([O-])C=Cc1c[c]ncc1 + [H]; 4.675
C-H: O=[N+]([O-])C=Cc1[c]cncc1 + [H]; 4.896
C-H: O=[N+]([O-])[C]=Cc1ccncc1 + [H]; 5.051
C-C: [CH]=C[N+](=O)[O-] + [c]1ccncc1; 5.112

C1CSCC2NCC2C1

C-H: C1CSC[C]2NCC2C1 + [H]; 4.011
C-H: [CH]1CCC2CNC2CS1 + [H]; 4.076
C-H: [CH]1SCCCC2CNC12 + [H]; 4.078
N-H: C1CSCC2[N]CC2C1 + [H]; 4.105
C-H: [CH]1NC2CSCCCC12 + [H]; 4.109
C-H: [CH]1CCSCC2NCC12 + [H]; 4.220
C-H: [CH]1CSCC2NCC2C1 + [H]; 4.222
C-H: C1CSCC2NC[C]2C1 + [H]; 4.280

N#Cc1ccc2cc([N+](=O)[O-])oc2c1

C-N: N#Cc1ccc2c[c]oc2c1 + O=[N+][O-]; 3.168
C-H: N#Cc1c[c]c2cc([N+](=O)[O-])oc2c1 + [H]; 4.979
C-H: N#Cc1[c]cc2cc([N+](=O)[O-])oc2c1 + [H]; 5.004
C-H: N#Cc1[c]c2oc([N+](=O)[O-])cc2cc1 + [H]; 5.106
C-H: N#Cc1ccc2[c]c([N+](=O)[O-])oc2c1 + [H]; 5.318
C-C: [C]#N + O=[N+]([O-])c1cc2cc[c]cc2o1; 5.741

CN(c1ncsn1)c1cc(Br)no1

C-N: [CH3] + Brc1cc([N]c2ncsn2)on1; 3.126
C-Br: CN(c1ncsn1)c1c[c]no1 + [Br]; 3.607
C-N: C[N]c1cc(Br)no1 + [c]1ncsn1; 3.969
C-H: [CH2]N(c1ncsn1)c1cc(Br)no1 + [H]; 4.153
C-N: C[N]c1ncsn1 + Brc1c[c]on1; 4.451
C-H: CN(c1n[c]sn1)c1cc(Br)no1 + [H]; 4.912
C-H: CN(c1ncsn1)c1[c]c(Br)no1 + [H]; 5.320